Calculated deprotonation enthalpy by substituent (isolated molecules, 298.15 K, ±0.6 kcal/mol):

substituent: molecule | product | deprotonation enthalpy (kcal/mol)
- formyl: O=CC(Br)NC(=O)c1ccccc1 | O=C[C-](Br)NC(=O)c1ccccc1 | 344.7
- cyano: N#CC(Br)NC(=O)c1ccccc1 | N#C[C-](Br)NC(=O)c1ccccc1 | 347.7
- acetyl: CC(=O)C(Br)NC(=O)c1ccccc1 | CC(=O)[C-](Br)NC(=O)c1ccccc1 | 351.7
- carboxy: O=C(NC(Br)C(=O)O)c1ccccc1 | O=C(N[C-](Br)C(=O)O)c1ccccc1 | 355.5
- methoxycarbonyl: COC(=O)C(Br)NC(=O)c1ccccc1 | COC(=O)[C-](Br)NC(=O)c1ccccc1 | 357.6